Calculated weakest bonds (gas phase, 298.15 K, from a machine-learned potential, ±1.9 kJ/mol)

molecule: weakest bond | bond dissociation enthalpy (kJ/mol)
- COOC1CCCC1: O-O | 159
- O=[N+]([O-])N1CCC(F)CC1: N-N | 204
- O=C(O)CC(=O)OO: O-O | 194